# Conformers, calculated (isolated molecules, atoms numbered as in the SMILES, hydrogens last, from a machine-learned potential, ±0.1 kcal/mol)

## Br[C@@H]1CC[C@@H](c2ccco2)C1

conformer	shape	ΔE (kcal/mol)
1	C4-C5-C6-C7 -120°	0.00
2	C4-C5-C6-C7 117°	0.74
3	C4-C5-C6-C7 -118°	1.11
4	C4-C5-C6-C7 -5°	1.56

## NC(=O)/C=C\c1cccc(C2CC2)c1

conformer	shape	ΔE (kcal/mol)
1	H15-N1-C2-O3 -12°; N1-C2-C4-C5 -55°; C4-C5-C6-C7 142°; C9-C10-C11-C12 142°	0.00
2	H15-N1-C2-O3 167°; N1-C2-C4-C5 50°; C4-C5-C6-C7 40°; C9-C10-C11-C12 36°	0.54
3	H15-N1-C2-O3 -167°; N1-C2-C4-C5 -42°; C4-C5-C6-C7 -44°; C9-C10-C11-C12 -145°	0.59
4	H15-N1-C2-O3 169°; N1-C2-C4-C5 57°; C4-C5-C6-C7 -143°; C9-C10-C11-C12 145°	1.20
5	H15-N1-C2-O3 11°; N1-C2-C4-C5 45°; C4-C5-C6-C7 42°; C9-C10-C11-C12 52°	1.55

## C=C[C@@H](Cc1ccccc1)O/C=C/NC(C)=O

conformer	shape	ΔE (kcal/mol)
1	C1-C2-C3-C4 111°; C2-C3-C4-C5 -176°; C3-C4-C5-C6 -93°; C2-C3-O11-C12 78°; C3-O11-C12-C13 -2°	0.00
2	C1-C2-C3-C4 115°; C2-C3-C4-C5 -67°; C3-C4-C5-C6 100°; C2-C3-O11-C12 68°; C3-O11-C12-C13 147°	0.95
3	C1-C2-C3-C4 109°; C2-C3-C4-C5 55°; C3-C4-C5-C6 -97°; C2-C3-O11-C12 160°; C3-O11-C12-C13 -2°	1.16
4	C1-C2-C3-C4 -123°; C2-C3-C4-C5 60°; C3-C4-C5-C6 81°; C2-C3-O11-C12 164°; C3-O11-C12-C13 155°	1.31
5	C1-C2-C3-C4 -121°; C2-C3-C4-C5 -65°; C3-C4-C5-C6 102°; C2-C3-O11-C12 163°; C3-O11-C12-C13 143°	1.38

## C=C[C@@H](Cc1ccccc1)O/C=C\NC(C)=O

conformer	shape	ΔE (kcal/mol)
1	C1-C2-C3-C4 2°; C2-C3-C4-C5 -179°; C3-C4-C5-C6 72°; C2-C3-O11-C12 -63°; C3-O11-C12-C13 -142°	0.00
2	C1-C2-C3-C4 -123°; C2-C3-C4-C5 -66°; C3-C4-C5-C6 101°; C2-C3-O11-C12 162°; C3-O11-C12-C13 147°	0.93
3	C1-C2-C3-C4 -125°; C2-C3-C4-C5 -180°; C3-C4-C5-C6 75°; C2-C3-O11-C12 142°; C3-O11-C12-C13 151°	0.94
4	C1-C2-C3-C4 -123°; C2-C3-C4-C5 -65°; C3-C4-C5-C6 -76°; C2-C3-O11-C12 162°; C3-O11-C12-C13 149°	0.95
5	C1-C2-C3-C4 113°; C2-C3-C4-C5 -179°; C3-C4-C5-C6 -93°; C2-C3-O11-C12 144°; C3-O11-C12-C13 -176°	1.55

## NC[C@@H]1CCCC[C@H]1N

conformer	shape	ΔE (kcal/mol)
1	H10-N1-C2-C3 175°; N1-C2-C3-C4 -171°; C7-C8-N9-H24 -62°; C2 on C3 equatorial; N9 on C8 equatorial; hydrogen bond N9-H···N1 2.15 Å	0.00
2	H10-N1-C2-C3 176°; N1-C2-C3-C4 71°; C7-C8-N9-H24 -164°; C2 on C3 equatorial; N9 on C8 equatorial	0.23
3	H10-N1-C2-C3 64°; N1-C2-C3-C4 -162°; C7-C8-N9-H24 -58°; C2 on C3 equatorial; N9 on C8 equatorial; hydrogen bond N1-H···N9 2.26 Å	0.68
4	H10-N1-C2-C3 -53°; N1-C2-C3-C4 73°; C7-C8-N9-H24 -52°; C2 on C3 equatorial; N9 on C8 equatorial	0.69
5	H10-N1-C2-C3 -168°; N1-C2-C3-C4 -58°; C7-C8-N9-H24 -50°; C2 on C3 equatorial; N9 on C8 equatorial	1.18

## O=C(O)c1cncc(Cc2nccc3ncsc23)n1

conformer	shape	ΔE (kcal/mol)
1	O1-C2-O3-H20 180°; O1-C2-C4-C5 -2°; C7-C8-C9-C10 -94°; C8-C9-C10-N11 92°; hydrogen bond O3-H···N19 2.01 Å	0.00
2	O1-C2-O3-H20 -180°; O1-C2-C4-C5 1°; C7-C8-C9-C10 89°; C8-C9-C10-N11 -94°; hydrogen bond O3-H···N19 2.01 Å	0.01
3	O1-C2-O3-H20 -180°; O1-C2-C4-C5 1°; C7-C8-C9-C10 78°; C8-C9-C10-N11 -95°; hydrogen bond O3-H···N19 2.01 Å	0.09
4	O1-C2-O3-H20 180°; O1-C2-C4-C5 1°; C7-C8-C9-C10 125°; C8-C9-C10-N11 111°; hydrogen bond O3-H···N19 2.01 Å	1.18